## Computed tautomers (gas phase, 298.15 K, from a machine-learned potential, ±0.02 eV)

tautomer A: tautomer B, ΔH (A to B) (eV), ΔG (A to B) (eV)
CC(=O)Nc1ccncc1Br: C=C(O)Nc1ccncc1Br, 1.032, 1.060
CC(=O)Nc1ccncc1Br: CC(O)=Nc1ccncc1Br, 0.471, 0.490
CC(=O)Nc1ccncc1Br: CC(=O)N=c1cc[nH]cc1Br, 0.853, 0.858
CC(=O)Nc1ccncc1Br: C=C(O)N=c1cc[nH]cc1Br, 1.609, 1.640
C=Cc1ccc(C(=O)O)[nH]1: C=CC1=NC(C(=O)O)C=C1, 0.876, 0.880
C=Cc1ccc(C(=O)O)[nH]1: C=CC1=NC(=C(O)O)C=C1, 1.082, 1.097
C=Cc1ccc(C(=O)O)[nH]1: CC=C1C=CC(C(=O)O)=N1, 0.534, 0.537
NC(=O)CCc1cccc(C(F)(F)F)c1: NC(O)=CCc1cccc(C(F)(F)F)c1, 1.047, 1.054
NC(=O)CCc1cccc(C(F)(F)F)c1: N=C(O)CCc1cccc(C(F)(F)F)c1, 0.531, 0.545
CC(=O)OCNCC(C)C: C=C(O)OCNCC(C)C, 1.162, 1.210